## Calculated bond dissociation enthalpy by substituent (isolated molecules, 298.15 K, ±0.6 kcal/mol)

substituent: molecule, product, bond dissociation enthalpy (kcal/mol)
acetyl: CC(=O)c1cccc(CCC(C)(C)C)c1, CC(=O)c1[c]ccc(CCC(C)(C)C)c1 + [H], 112.0
methoxy: COc1cccc(CCC(C)(C)C)c1, COc1[c]ccc(CCC(C)(C)C)c1 + [H], 112.8
cyano: CC(C)(C)CCc1cccc(C#N)c1, CC(C)(C)CCc1cc[c]c(C#N)c1 + [H], 114.7
mercapto: CC(C)(C)CCc1cccc(S)c1, CC(C)(C)CCc1cc[c]c(S)c1 + [H], 113.1
chloro: CC(C)(C)CCc1cccc(Cl)c1, CC(C)(C)CCc1cc[c]c(Cl)c1 + [H], 114.7
cyclopropyl: CC(C)(C)CCc1cccc(C2CC2)c1, CC(C)(C)CCc1cc[c]c(C2CC2)c1 + [H], 112.3
methylthio: CSc1cccc(CCC(C)(C)C)c1, CSc1[c]ccc(CCC(C)(C)C)c1 + [H], 112.4
phenyl: CC(C)(C)CCc1cccc(-c2ccccc2)c1, CC(C)(C)CCc1cc[c]c(-c2ccccc2)c1 + [H], 112.8
carboxy: CC(C)(C)CCc1cccc(C(=O)O)c1, CC(C)(C)CCc1cc[c]c(C(=O)O)c1 + [H], 114.1
bromo: CC(C)(C)CCc1cccc(Br)c1, CC(C)(C)CCc1cc[c]c(Br)c1 + [H], 114.3
acetoxy: CC(=O)Oc1cccc(CCC(C)(C)C)c1, CC(=O)Oc1[c]ccc(CCC(C)(C)C)c1 + [H], 114.2
hydroxy: CC(C)(C)CCc1cccc(O)c1, CC(C)(C)CCc1cc[c]c(O)c1 + [H], 113.5

bromo: C[Si](C)(C)CC(=O)OCBr, [CH2][Si](C)(C)C + O=[C]OCBr, 97.1
dihydroxyboryl: C[Si](C)(C)CC(=O)OCB(O)O, [CH2][Si](C)(C)C + O=[C]OCB(O)O, 96.2
H: COC(=O)C[Si](C)(C)C, CO[C]=O + [CH2][Si](C)(C)C, 94.6
mercapto: C[Si](C)(C)CC(=O)OCS, [CH2][Si](C)(C)C + O=[C]OCS, 96.3
aminomethyl: C[Si](C)(C)CC(=O)OCCN, [CH2][Si](C)(C)C + NCCO[C]=O, 94.9
acetyl: CC(=O)COC(=O)C[Si](C)(C)C, CC(=O)CO[C]=O + [CH2][Si](C)(C)C, 98.0